Calculated positions (Å), relaxed positions (Å), forces (eV/Å, ±0.009) and work on the way back, half of force times distance (eV), distorted molecules. Atoms in the order of the SMILES, hydrogens last

CC(=O)Cc1ccnc(S(C)(=O)=O)n1:

24
positions, relaxed positions, forces, work
C 1.154 2.649 1.513 1.154 2.649 1.513 -0.031 0.013 -0.019 0.000
C 0.214 1.867 2.382 0.214 1.867 2.382 -0.039 0.010 0.027 0.000
O -0.715 2.362 2.978 -0.715 2.362 2.978 0.043 -0.023 -0.030 0.000
C 0.459 0.357 2.465 0.459 0.357 2.465 0.004 0.007 0.033 0.000
C -0.191 -0.293 1.282 -0.191 -0.293 1.282 -0.009 -0.009 -0.030 0.000
C -1.499 -0.776 1.326 -1.499 -0.776 1.326 -0.026 0.001 0.001 0.000
C -2.024 -1.308 0.162 -2.024 -1.308 0.162 0.062 0.027 0.020 0.000
N -1.323 -1.360 -0.980 -1.323 -1.360 -0.980 -0.007 -0.010 -0.009 0.000
C -0.100 -0.864 -0.899 -0.100 -0.864 -0.899 0.012 0.019 0.031 0.000
S 0.917 -0.873 -2.381 0.917 -0.873 -2.381 -0.113 0.013 0.117 0.000
C -0.168 -1.486 -3.625 -0.168 -1.486 -3.625 -3.430 0.040 5.135 0.000
O 1.962 -1.827 -2.174 1.962 -1.827 -2.174 0.035 -0.021 -0.014 0.000
O 1.231 0.492 -2.678 1.231 0.492 -2.678 0.006 -0.003 -0.022 0.000
N 0.516 -0.337 0.150 0.516 -0.337 0.150 -0.004 -0.007 -0.009 0.000
H 1.258 2.162 0.543 1.258 2.162 0.543 0.003 0.009 0.014 0.000
H 2.142 2.653 1.973 2.142 2.653 1.973 0.017 -0.006 0.011 0.000
H 0.797 3.668 1.401 0.797 3.668 1.401 0.008 -0.011 -0.002 0.000
H 0.018 -0.002 3.391 0.018 -0.002 3.391 0.007 0.006 -0.015 0.000
H 1.526 0.145 2.436 1.526 0.145 2.436 -0.007 0.000 -0.002 0.000
H -2.080 -0.727 2.234 -2.080 -0.727 2.234 0.004 -0.003 -0.001 0.000
H -3.029 -1.703 0.128 -3.029 -1.703 0.128 -0.024 -0.011 -0.004 0.000
H -0.484 -2.491 -3.368 -0.484 -2.491 -3.368 -0.053 0.002 0.083 0.000
H -1.018 -0.819 -3.726 -1.018 -0.819 -3.726 -0.020 -0.026 0.086 0.000
H 0.363 -1.486 -4.422 0.436 -1.486 -4.530 3.560 -0.012 -5.399 0.421

Sum of the work: 0.421 eV. Energy above the relaxed shape: 0.371 eV

OCc1ccc(O)cc1:

17
positions, relaxed positions, forces, work
O 1.644 -1.234 -2.167 1.664 -1.366 -2.212 -4.132 -7.232 -2.177 0.485
C 1.861 -0.473 -1.129 1.960 -0.473 -1.145 8.100 0.735 0.994 0.393
C 0.838 -0.175 -0.297 0.746 -0.105 -0.340 -8.168 4.237 -0.287 0.530
C 0.785 -0.118 1.044 0.703 -0.311 1.036 0.367 -3.358 3.070 0.297
C -0.404 0.078 1.813 -0.421 0.025 1.782 -2.947 2.467 -4.386 0.028
C -1.641 0.614 1.182 -1.527 0.567 1.143 5.178 -1.897 -0.138 0.342
O -2.739 0.927 1.808 -2.610 0.875 1.911 18.863 -10.017 13.795 2.188
C -1.522 0.772 -0.178 -1.506 0.776 -0.235 1.110 0.046 -2.763 0.088
C -0.491 0.491 -1.053 -0.374 0.442 -0.965 3.603 -3.829 10.450 0.764
H 1.089 -2.185 -1.763 1.182 -2.109 -1.841 2.431 4.175 -1.959 0.348
H 2.775 -0.920 -0.557 2.722 -0.895 -0.484 -1.232 0.650 -0.057 0.039
H 2.347 0.423 -1.550 2.387 0.407 -1.625 -0.330 0.231 0.093 -0.012
H 1.592 -0.748 1.643 1.561 -0.740 1.537 -1.237 1.804 -1.243 0.092
H -0.456 -0.025 2.808 -0.455 -0.135 2.850 0.304 -0.554 3.480 0.104
H -3.336 1.225 1.481 -3.296 1.244 1.352 -19.583 9.926 -11.999 0.477
H -2.272 1.198 -0.732 -2.371 1.199 -0.730 -2.504 1.201 -0.697 0.124
H -0.326 0.708 -1.968 -0.361 0.598 -2.035 0.179 1.414 -6.176 0.126

Sum of the work: 6.412 eV. Energy above the relaxed shape: 6.286 eV

CP(C)COC(=O)OCc1ccncc1:

29
positions, relaxed positions, forces, work
C -1.944 3.923 0.487 -1.802 4.061 0.430 3.617 10.500 2.552 0.909
P -0.607 3.727 1.663 -0.529 3.552 1.649 -0.465 -4.426 -0.568 0.373
C -1.564 2.127 2.389 -1.443 2.209 2.501 10.183 14.397 13.748 1.976
C 0.488 2.677 0.501 0.558 2.552 0.544 2.853 -4.092 2.332 0.406
O -0.045 1.473 -0.242 -0.140 1.551 -0.227 -2.000 6.256 -2.344 0.321
C -0.161 0.323 0.174 -0.046 0.305 0.225 7.367 -3.575 7.802 0.655
O 0.590 -0.136 1.145 0.599 -0.072 1.168 -2.623 1.661 -1.809 0.021
O -0.746 -0.471 -0.560 -0.813 -0.463 -0.554 -4.122 -2.279 -3.549 0.118
C -0.702 -1.897 -0.280 -0.759 -1.870 -0.246 0.262 1.428 0.574 0.022
C 0.461 -2.425 -1.034 0.429 -2.519 -0.894 -0.461 -1.566 1.665 0.198
C 0.263 -2.854 -2.351 0.403 -2.857 -2.243 22.890 -4.924 19.566 2.666
C 1.556 -3.538 -2.765 1.524 -3.445 -2.812 -11.118 2.952 -6.266 0.462
N 2.578 -3.723 -2.219 2.645 -3.712 -2.134 8.920 -1.204 5.972 0.546
C 2.682 -3.320 -0.917 2.660 -3.383 -0.840 1.535 -0.301 4.458 0.164
C 1.674 -2.742 -0.170 1.591 -2.788 -0.180 -1.898 0.169 -2.930 0.090
H -2.728 4.500 1.036 -2.628 4.532 0.963 0.173 -0.789 -1.226 0.041
H -2.065 3.214 -0.106 -2.181 3.213 -0.139 -2.037 -6.514 -4.530 0.196
H -1.275 4.724 -0.295 -1.382 4.796 -0.255 -2.449 -1.503 1.833 0.114
H -2.131 2.785 3.175 -2.206 2.661 3.132 -0.124 -1.639 -1.652 0.142
H -1.974 1.581 1.888 -1.929 1.532 1.798 -8.229 -10.572 -10.170 0.532
H -0.802 1.743 3.108 -0.763 1.641 3.134 -0.614 -0.630 -0.922 0.008
H 0.987 3.161 -0.300 1.015 3.216 -0.187 0.190 0.899 -0.589 -0.006
H 1.380 2.019 1.096 1.337 2.074 1.132 -2.237 2.391 -0.906 0.098
H -0.679 -2.011 0.795 -0.741 -2.001 0.832 0.510 -0.112 0.123 -0.014
H -1.638 -2.280 -0.597 -1.684 -2.266 -0.654 -0.785 -0.205 -0.732 0.037
H -0.291 -2.719 -2.900 -0.477 -2.669 -2.843 -18.194 4.307 -16.912 1.318
H 1.485 -3.771 -3.804 1.527 -3.718 -3.858 0.180 -0.721 -0.935 0.010
H 3.587 -3.541 -0.163 3.575 -3.605 -0.306 -1.337 0.051 -2.754 0.203
H 1.687 -2.563 0.948 1.666 -2.528 0.866 0.014 0.043 -1.829 0.076

Sum of the work: 11.680 eV. Energy above the relaxed shape: 10.613 eV

COC/C(C)=C/c1ccc([N+](=O)[O-])cc1:

28
positions, relaxed positions, forces, work
C -2.310 1.119 3.121 -2.317 1.104 3.118 -5.383 -1.340 -0.788 0.030
O -1.319 1.939 3.320 -1.168 1.908 3.288 6.506 0.399 0.840 0.472
C 0.015 1.189 2.982 0.017 1.226 2.928 -0.988 5.886 -2.118 0.165
C 0.055 1.141 1.513 0.105 0.970 1.447 2.095 -8.456 -2.270 0.850
C -0.015 2.269 0.577 -0.072 2.186 0.588 -5.157 -5.026 -2.836 0.340
C 0.394 -0.265 1.030 0.361 -0.271 1.005 -2.066 10.826 -3.315 0.043
C 0.620 -0.612 -0.360 0.510 -0.713 -0.388 -6.312 2.868 -1.884 0.229
C -0.399 -0.256 -1.509 -0.310 -0.240 -1.419 5.020 -0.987 3.007 0.351
C -0.056 -0.716 -2.773 -0.147 -0.684 -2.723 -8.323 6.936 0.620 0.505
C 0.819 -1.616 -2.987 0.842 -1.617 -2.989 5.018 -5.871 0.006 0.061
N 0.880 -2.128 -4.354 1.020 -2.091 -4.365 10.489 -4.297 6.958 0.616
O 0.339 -1.647 -5.171 0.281 -1.629 -5.223 -8.169 5.239 -9.239 0.524
O 1.932 -2.814 -4.582 1.896 -2.919 -4.572 -1.107 -0.738 0.862 0.063
C 1.695 -2.175 -2.028 1.661 -2.128 -1.992 -13.760 12.129 4.823 0.606
C 1.407 -1.587 -0.647 1.481 -1.675 -0.695 6.073 -5.718 -4.676 0.589
H -2.242 0.136 3.639 -2.246 0.191 3.717 -0.185 0.575 0.052 0.018
H -3.204 1.765 3.476 -3.167 1.690 3.456 0.810 -1.687 -0.415 0.082
H -2.526 0.876 2.038 -2.465 0.823 2.073 0.291 0.148 0.673 0.017
H 0.270 0.290 3.405 0.098 0.284 3.482 -0.435 -2.080 1.491 0.101
H 0.839 1.915 3.143 0.831 1.883 3.237 -0.693 -0.093 1.040 0.053
H -1.162 2.370 0.431 -1.129 2.434 0.476 1.742 0.775 0.215 0.058
H 0.369 2.071 -0.428 0.358 2.055 -0.401 0.238 -0.116 0.471 0.006
H 0.406 3.001 1.021 0.397 3.046 1.066 2.482 5.753 2.562 0.176
H 0.509 -1.022 1.586 0.519 -1.044 1.752 0.697 -5.131 4.972 0.473
H -1.094 0.436 -1.137 -1.098 0.463 -1.196 -1.237 0.807 -0.637 0.032
H -0.772 -0.216 -3.588 -0.776 -0.330 -3.525 1.909 -1.779 1.357 0.140
H 2.344 -2.717 -2.219 2.413 -2.859 -2.241 10.598 -9.268 -2.893 1.055
H 2.162 -2.026 -0.021 2.109 -2.063 0.096 -0.158 0.247 1.123 0.065

Sum of the work: 7.721 eV. Energy above the relaxed shape: 7.497 eV